Conformers, computed (gas phase, atoms numbered as in the SMILES, hydrogens last, machine-learned potential, ±0.1 kcal/mol)

CCO[C@@H]1[C@@H](NCc2cc(SC)sn2)C[C@@H](S(C)(=O)=O)CC[C@@H]1Cl

conformer,shape,relative energy (kcal/mol)
1,C1-C2-O3-C4 167°; C2-O3-C4-C5 -173°; C4-C5-N6-C7 -155°; C5-N6-C7-C8 54°; N6-C7-C8-C9 40°; hydrogen bond N6-H···O3 2.04 Å,0.00
2,C1-C2-O3-C4 162°; C2-O3-C4-C5 -165°; C4-C5-N6-C7 -161°; C5-N6-C7-C8 155°; N6-C7-C8-C9 -62°; hydrogen bond N6-H···O3 2.15 Å,3.65
3,C1-C2-O3-C4 73°; C2-O3-C4-C5 -109°; C4-C5-N6-C7 -173°; C5-N6-C7-C8 173°; N6-C7-C8-C9 40°,3.80
4,C1-C2-O3-C4 76°; C2-O3-C4-C5 -118°; C4-C5-N6-C7 -65°; C5-N6-C7-C8 -172°; N6-C7-C8-C9 42°,4.09
5,C1-C2-O3-C4 179°; C2-O3-C4-C5 -107°; C4-C5-N6-C7 -80°; C5-N6-C7-C8 80°; N6-C7-C8-C9 51°,4.70

CCO[C@@H]1[C@H](Cl)CC[C@@H](S(C)(=O)=O)C[C@@H]1NCc1cc(SC)sn1

conformer,shape,relative energy (kcal/mol)
1,C1-C2-O3-C4 174°; C2-O3-C4-C5 -136°; C8-C9-S10-C11 -163°; C14-C15-N16-C17 84°; C15-N16-C17-C18 63°,0.00
2,C1-C2-O3-C4 61°; C2-O3-C4-C5 -167°; C8-C9-S10-C11 70°; C14-C15-N16-C17 65°; C15-N16-C17-C18 48°,1.88
3,C1-C2-O3-C4 172°; C2-O3-C4-C5 -163°; C8-C9-S10-C11 70°; C14-C15-N16-C17 76°; C15-N16-C17-C18 175°; hydrogen bond N16-H···O3 2.26 Å,2.08
4,C1-C2-O3-C4 177°; C2-O3-C4-C5 -136°; C8-C9-S10-C11 -58°; C14-C15-N16-C17 78°; C15-N16-C17-C18 175°,2.20
5,C1-C2-O3-C4 174°; C2-O3-C4-C5 -152°; C8-C9-S10-C11 -49°; C14-C15-N16-C17 73°; C15-N16-C17-C18 -99°,2.90

CC(C)c1ncnc2sc(/C=C/c3ccccc3)nc12

conformer,shape,relative energy (kcal/mol)
1,C1-C2-C4-N5 -61°; S9-C10-C11-C12 3°; C11-C12-C13-C14 -170°,0.00
2,C1-C2-C4-N5 118°; S9-C10-C11-C12 -1°; C11-C12-C13-C14 177°,0.54
3,C1-C2-C4-N5 117°; S9-C10-C11-C12 -3°; C11-C12-C13-C14 169°,0.59
4,C1-C2-C4-N5 118°; S9-C10-C11-C12 -179°; C11-C12-C13-C14 -176°,1.21

CC(C)c1ncnc2sc(/C=C\c3ccccc3)nc12

conformer,shape,relative energy (kcal/mol)
1,C1-C2-C4-N5 53°; S9-C10-C11-C12 -7°; C11-C12-C13-C14 107°,0.00
2,C1-C2-C4-N5 52°; S9-C10-C11-C12 5°; C11-C12-C13-C14 70°,0.01
3,C1-C2-C4-N5 119°; S9-C10-C11-C12 -10°; C11-C12-C13-C14 117°,0.60
4,C1-C2-C4-N5 47°; S9-C10-C11-C12 159°; C11-C12-C13-C14 -41°,1.14